Computed torsional profiles (isolated molecules, the rest relaxed at each angle, atoms numbered as in the SMILES, hydrogens last, machine-learned potential, ±0.004 eV)

C[S@@](=O)[C@@H]1CO1

C1-S2-C4-C5 angle (degrees): torsional energy (eV)
- -150: 0.135
- -120: 0.046
- -90: 0.029
- -60: 0.174
- -30: 0.321
- 0: 0.224
- 30: 0.118
- 60: 0.106
- 90: 0.124
- 120: 0.033
- 150: 0.006
- 180: 0.089

N[C@@H]1CCC1=O

H7-N1-C2-C3 angle (degrees): torsional energy (eV)
- -150: 0.144
- -120: 0.141
- -90: 0.082
- -60: 0.069
- -30: 0.108
- 0: 0.117
- 30: 0.051
- 60: 0.000
- 90: 0.014
- 120: 0.032
- 150: 0.049
- 180: 0.088